Conformers (calculated, isolated molecules, atoms numbered as in the SMILES, hydrogens last, machine-learned potential, ±0.004 eV):

O=C/C=N\C(=O)C[C@H]1CO1:

conformer: shape | energy above the lowest (eV)
- 1: O1-C2-C3-N4 176°; C3-N4-C5-O6 -77°; N4-C5-C7-C8 -36°; C5-C7-C8-C9 -128° | 0.000
- 2: O1-C2-C3-N4 176°; C3-N4-C5-O6 -70°; N4-C5-C7-C8 -116°; C5-C7-C8-C9 -35° | 0.014
- 3: O1-C2-C3-N4 -177°; C3-N4-C5-O6 78°; N4-C5-C7-C8 110°; C5-C7-C8-C9 -141° | 0.015
- 4: O1-C2-C3-N4 14°; C3-N4-C5-O6 89°; N4-C5-C7-C8 160°; C5-C7-C8-C9 93° | 0.089

COC(=O)CC(N)=O:

- 1: C1-O2-C3-O4 -1°; O2-C3-C5-C6 146°; C3-C5-C6-N7 31°; C5-C6-N7-H14 -178°; hydrogen bond N7-H···O4 2.00 Å | 0.000
- 2: C1-O2-C3-O4 1°; O2-C3-C5-C6 74°; C3-C5-C6-N7 -43°; C5-C6-N7-H14 -2° | 0.101

O=C(OCc1ccco1)OCC1CCC1:

- 1: O1-C2-O3-C4 -4°; C2-O3-C4-C5 -81°; O3-C4-C5-C6 93°; O1-C2-O10-C11 -1°; C2-O10-C11-C12 177° | 0.000
- 2: O1-C2-O3-C4 5°; C2-O3-C4-C5 80°; O3-C4-C5-C6 -94°; O1-C2-O10-C11 -4°; C2-O10-C11-C12 -92° | 0.002
- 3: O1-C2-O3-C4 -4°; C2-O3-C4-C5 -81°; O3-C4-C5-C6 95°; O1-C2-O10-C11 -2°; C2-O10-C11-C12 -83° | 0.008
- 4: O1-C2-O3-C4 8°; C2-O3-C4-C5 78°; O3-C4-C5-C6 -94°; O1-C2-O10-C11 -6°; C2-O10-C11-C12 -101° | 0.028
- 5: O1-C2-O3-C4 1°; C2-O3-C4-C5 175°; O3-C4-C5-C6 105°; O1-C2-O10-C11 -3°; C2-O10-C11-C12 -82° | 0.043